Dissociation curves of OBCCl and chloromethane (CCl), H···Cl (computed, gas phase, molecules kept rigid in the shapes that they have in contact, zero with the same shapes far apart, from a machine-learned potential, ±0.004 eV)

{"distance_angstrom": 2.00, "interaction_energy_ev": -0.082}
{"distance_angstrom": 2.20, "interaction_energy_ev": -0.192}
{"distance_angstrom": 2.40, "interaction_energy_ev": -0.216}
{"distance_angstrom": 2.60, "interaction_energy_ev": -0.203}
{"distance_angstrom": 2.80, "interaction_energy_ev": -0.177}
{"distance_angstrom": 3.10, "interaction_energy_ev": -0.135}
{"distance_angstrom": 3.40, "interaction_energy_ev": -0.100}
{"distance_angstrom": 3.90, "interaction_energy_ev": -0.062}
{"distance_angstrom": 4.40, "interaction_energy_ev": -0.040}
{"distance_angstrom": 5.40, "interaction_energy_ev": -0.019}
{"distance_angstrom": 6.40, "interaction_energy_ev": -0.011}
{"distance_angstrom": 8.40, "interaction_energy_ev": -0.005}